Bonds broken and formed (calculated, gas phase, 298.15 K, bond dissociation enthalpies in kcal/mol, from a machine-learned potential, ±0.6 kcal/mol):

Fc1ccc(C2=NNCC2)cc1 + hydrogen chloride, Cl -> Clc1ccc(C2=NNCC2)cc1 + hydrogen fluoride, F: ΔH -3.9 kcal/mol
  broken: C-F in Fc1ccc(C2=NNCC2)cc1 126.7, Cl-H in hydrogen chloride, Cl 103.0
  formed: C-Cl in Clc1ccc(C2=NNCC2)cc1 97.3, F-H in hydrogen fluoride, F 136.3